Calculated tautomers (isolated molecules, 298.15 K, ±0.016 to 0.04 eV)

{"tautomer_a": "CC(=O)c1c(Cl)ccc(O)c1C(=O)c1cccc(SC=O)c1C", "tautomer_b": "C=C(O)C1=C(Cl)C=CC(=O)C1C(=O)c1cccc(SC=O)c1C", "delta_h_a_to_b_ev": 1.552, "delta_g_a_to_b_ev": 1.534}
{"tautomer_a": "CC(=O)c1c(Cl)ccc(O)c1C(=O)c1cccc(SC=O)c1C", "tautomer_b": "C=C(O)c1c(Cl)ccc(O)c1C(=O)c1cccc(SC=O)c1C", "delta_h_a_to_b_ev": 0.376, "delta_g_a_to_b_ev": 0.451}
{"tautomer_a": "CC(=O)c1c(Cl)ccc(O)c1C(=O)c1cccc(SC=O)c1C", "tautomer_b": "CC(=O)C1=C(C(=O)c2cccc(SC=O)c2C)C(=O)CC=C1Cl", "delta_h_a_to_b_ev": 1.111, "delta_g_a_to_b_ev": 1.049}
{"tautomer_a": "CC(=O)c1c(Cl)ccc(O)c1C(=O)c1cccc(SC=O)c1C", "tautomer_b": "C=C(O)C1=C(C(=O)c2cccc(SC=O)c2C)C(=O)CC=C1Cl", "delta_h_a_to_b_ev": 1.619, "delta_g_a_to_b_ev": 1.583}
{"tautomer_a": "CC(=O)c1c([N+](=O)[O-])cnnc1SCCl", "tautomer_b": "C=C(O)c1c([N+](=O)[O-])cnnc1SCCl", "delta_h_a_to_b_ev": 0.472, "delta_g_a_to_b_ev": 0.496}
{"tautomer_a": "CC(=O)c1c[nH]nn1", "tautomer_b": "CC(=O)C1C=NN=N1", "delta_h_a_to_b_ev": 1.209, "delta_g_a_to_b_ev": 1.202}
{"tautomer_a": "CC(=O)c1c[nH]nn1", "tautomer_b": "C=C(O)c1cn[nH]n1", "delta_h_a_to_b_ev": 0.355, "delta_g_a_to_b_ev": 0.387}
{"tautomer_a": "CC(=O)c1c[nH]nn1", "tautomer_b": "C=C(O)c1c[nH]nn1", "delta_h_a_to_b_ev": 0.485, "delta_g_a_to_b_ev": 0.518}
{"tautomer_a": "CC(=O)c1c[nH]nn1", "tautomer_b": "CC(=O)c1cnn[nH]1", "delta_h_a_to_b_ev": 0.013, "delta_g_a_to_b_ev": 0.012}
{"tautomer_a": "CC(=O)c1cc(B(O)O)c(CC(C)(C)C)cc1SCF", "tautomer_b": "CC(=O)C1C=C(B(O)O)C(=CC(C)(C)C)C=C1SCF", "delta_h_a_to_b_ev": 1.225, "delta_g_a_to_b_ev": 1.176}
{"tautomer_a": "CC(=O)c1cc(B(O)O)c(CC(C)(C)C)cc1SCF", "tautomer_b": "C=C(O)C1C=C(B(O)O)C(=CC(C)(C)C)C=C1SCF", "delta_h_a_to_b_ev": 1.765, "delta_g_a_to_b_ev": 1.729}
{"tautomer_a": "CC(=O)c1cc(B(O)O)c(CC(C)(C)C)cc1SCF", "tautomer_b": "C=C(O)c1cc(B(O)O)c(CC(C)(C)C)cc1SCF", "delta_h_a_to_b_ev": 0.508, "delta_g_a_to_b_ev": 0.499}
{"tautomer_a": "CC(=O)c1cc(B(O)O)c(CC(C)(C)C)cc1SCF", "tautomer_b": "CC(O)=c1cc(B(O)O)c(=CC(C)(C)C)cc1SCF", "delta_h_a_to_b_ev": 1.173, "delta_g_a_to_b_ev": 1.129}
{"tautomer_a": "CC(=O)c1cc(Br)ccc1CO", "tautomer_b": "C=C(O)c1cc(Br)ccc1CO", "delta_h_a_to_b_ev": 0.523, "delta_g_a_to_b_ev": 0.539}
{"tautomer_a": "CC(=O)c1cc(C#N)cc2cc(P(C)CP(C)C)ccc12", "tautomer_b": "C=C(O)c1cc(C#N)cc2cc(P(C)CP(C)C)ccc12", "delta_h_a_to_b_ev": 0.495, "delta_g_a_to_b_ev": 0.510}